Computed deprotonation enthalpies (isolated molecules, 298.15 K, from a machine-learned potential, ±0.5 kcal/mol)

C=CCCC(=O)OC=C:

ion formed,atom,deprotonation enthalpy (kcal/mol)
C=CC[CH-]C(=O)OC=C,C,359.2

C=Cc1nc2ccc(O)cc2[nH]1:

ion formed,atom,deprotonation enthalpy (kcal/mol)
C=Cc1nc2ccc(O)cc2[n-]1,N,338.4
C=Cc1nc2ccc([O-])cc2[nH]1,O,343.8

O=C(C=CC[N+](=O)[O-])C[N+](=O)[O-]:

ion formed,atom,deprotonation enthalpy (kcal/mol)
O=C(C=C[CH-][N+](=O)[O-])C[N+](=O)[O-],C,314.3
O=C(C=CC[N+](=O)[O-])[CH-][N+](=O)[O-],C,320.5

CCNS(=O)(=O)c1cccc(O)c1:

ion formed,atom,deprotonation enthalpy (kcal/mol)
CCNS(=O)(=O)c1cccc([O-])c1,O,335.6
CC[N-]S(=O)(=O)c1cccc(O)c1,N,342.3

NCC(CC(N)=O)C(=O)NCC(N)=O:

ion formed,atom,deprotonation enthalpy (kcal/mol)
NCC(CC(N)=O)C(=O)[N-]CC(N)=O,N,336.1
[NH-]C(=O)CC(CN)C(=O)NCC(N)=O,N,341.9
[NH-]C(=O)CNC(=O)C(CN)CC(N)=O,N,344.1
NCC([CH-]C(N)=O)C(=O)NCC(N)=O,C,350.6
[NH-]CC(CC(N)=O)C(=O)NCC(N)=O,N,352.2
NC[C-](CC(N)=O)C(=O)NCC(N)=O,C,353.8
NCC(CC(N)=O)C(=O)N[CH-]C(N)=O,C,358.0